Calculated conformers of C[S@@](=O)[C@H]1C(=O)OC[C@H]1c1ccccc1 (gas phase, atoms numbered as in the SMILES, hydrogens last, from a machine-learned potential, ±0.004 eV)

conformer	shape	ΔE (eV)
1	C1-S2-C4-C5 69°; C8-C9-C10-C11 33°	0.000
2	C1-S2-C4-C5 169°; C8-C9-C10-C11 -147°	0.125
3	C1-S2-C4-C5 59°; C8-C9-C10-C11 -144°	0.135
4	C1-S2-C4-C5 -33°; C8-C9-C10-C11 -154°	0.169